## Enthalpies of isomers of C7H5F3N6O5 (computed, isolated molecules, 298.15 K, from a machine-learned potential, ±1.3 kJ/mol)

isomer	relative enthalpy (kJ/mol)
O=C(O)O/N=C\[C@H]1O[C@H]1/N=N/c1[nH]nnc1OC(F)(F)F	0
O=C(O)O/N=C/[C@H]1O[C@H]1/N=N/c1[nH]nnc1OC(F)(F)F	1